Bond dissociation enthalpies (calculated, gas phase, 298.15 K, ±0.6 kcal/mol):

**CC(C)(C)C1CC(CO)CCC1O**

{"bond": "C-C", "radicals_formed": "tert-butyl radical (C[C](C)C) + OCC1C[CH]C(O)CC1", "bond_dissociation_enthalpy_kcal_per_mol": 82.6}
{"bond": "C-C", "radicals_formed": "methyl radical ([CH3]) + C[C](C)C1CC(CO)CCC1O", "bond_dissociation_enthalpy_kcal_per_mol": 84.1}
{"bond": "C-C", "radicals_formed": "CC(C)(C)C1C[CH]CCC1O + [CH2]O", "bond_dissociation_enthalpy_kcal_per_mol": 86.2}
{"bond": "C-O", "radicals_formed": "CC(C)(C)C1[CH]CCC(CO)C1 + hydroxyl radical ([OH])", "bond_dissociation_enthalpy_kcal_per_mol": 94.1}
{"bond": "C-O", "radicals_formed": "[CH2]C1CCC(O)C(C(C)(C)C)C1 + hydroxyl radical ([OH])", "bond_dissociation_enthalpy_kcal_per_mol": 94.3}
{"bond": "C-H", "radicals_formed": "CC(C)(C)C1CC(CO)CC[C]1O + hydrogen atom ([H])", "bond_dissociation_enthalpy_kcal_per_mol": 94.6}
{"bond": "C-H", "radicals_formed": "CC(C)(C)C1CC([CH]O)CCC1O + hydrogen atom ([H])", "bond_dissociation_enthalpy_kcal_per_mol": 95.2}
{"bond": "C-H", "radicals_formed": "CC(C)(C)[C]1CC(CO)CCC1O + hydrogen atom ([H])", "bond_dissociation_enthalpy_kcal_per_mol": 97.0}
{"bond": "C-H", "radicals_formed": "CC(C)(C)C1C[C](CO)CCC1O + hydrogen atom ([H])", "bond_dissociation_enthalpy_kcal_per_mol": 98.2}
{"bond": "C-H", "radicals_formed": "CC(C)(C)C1[CH]C(CO)CCC1O + hydrogen atom ([H])", "bond_dissociation_enthalpy_kcal_per_mol": 98.6}
{"bond": "C-H", "radicals_formed": "CC(C)(C)C1CC(CO)[CH]CC1O + hydrogen atom ([H])", "bond_dissociation_enthalpy_kcal_per_mol": 99.3}
{"bond": "C-H", "radicals_formed": "CC(C)(C)C1CC(CO)C[CH]C1O + hydrogen atom ([H])", "bond_dissociation_enthalpy_kcal_per_mol": 99.5}
{"bond": "C-H", "radicals_formed": "[CH2]C(C)(C)C1CC(CO)CCC1O + hydrogen atom ([H])", "bond_dissociation_enthalpy_kcal_per_mol": 100.8}
{"bond": "O-H", "radicals_formed": "CC(C)(C)C1CC(CO)CCC1[O] + hydrogen atom ([H])", "bond_dissociation_enthalpy_kcal_per_mol": 104.2}
{"bond": "O-H", "radicals_formed": "CC(C)(C)C1CC(C[O])CCC1O + hydrogen atom ([H])", "bond_dissociation_enthalpy_kcal_per_mol": 104.4}

**C=CNC(C=C)c1ccc(Cl)cc1**

{"bond": "C-N", "radicals_formed": "C=C[NH] + C=C[CH]c1ccc(Cl)cc1", "bond_dissociation_enthalpy_kcal_per_mol": 50.1}
{"bond": "C-H", "radicals_formed": "C=CN[C](C=C)c1ccc(Cl)cc1 + hydrogen atom ([H])", "bond_dissociation_enthalpy_kcal_per_mol": 73.0}
{"bond": "C-C", "radicals_formed": "C=CN[CH]c1ccc(Cl)cc1 + vinyl radical ([CH]=C)", "bond_dissociation_enthalpy_kcal_per_mol": 80.8}
{"bond": "C-C", "radicals_formed": "C=C[CH]NC=C + Clc1cc[c]cc1", "bond_dissociation_enthalpy_kcal_per_mol": 81.2}
{"bond": "N-H", "radicals_formed": "C=C[N]C(C=C)c1ccc(Cl)cc1 + hydrogen atom ([H])", "bond_dissociation_enthalpy_kcal_per_mol": 86.1}
{"bond": "C-Cl", "radicals_formed": "C=CNC(C=C)c1cc[c]cc1 + chlorine atom ([Cl])", "bond_dissociation_enthalpy_kcal_per_mol": 96.9}
{"bond": "C-N", "radicals_formed": "vinyl radical ([CH]=C) + C=CC([NH])c1ccc(Cl)cc1", "bond_dissociation_enthalpy_kcal_per_mol": 100.5}
{"bond": "C-H", "radicals_formed": "C=[C]NC(C=C)c1ccc(Cl)cc1 + hydrogen atom ([H])", "bond_dissociation_enthalpy_kcal_per_mol": 107.2}
{"bond": "C-H", "radicals_formed": "C=[C]C(NC=C)c1ccc(Cl)cc1 + hydrogen atom ([H])", "bond_dissociation_enthalpy_kcal_per_mol": 108.0}
{"bond": "C-H", "radicals_formed": "[CH]=CC(NC=C)c1ccc(Cl)cc1 + hydrogen atom ([H])", "bond_dissociation_enthalpy_kcal_per_mol": 110.7}
{"bond": "C-H", "radicals_formed": "[CH]=CNC(C=C)c1ccc(Cl)cc1 + hydrogen atom ([H])", "bond_dissociation_enthalpy_kcal_per_mol": 112.4}
{"bond": "C-H", "radicals_formed": "C=CNC(C=C)c1[c]cc(Cl)cc1 + hydrogen atom ([H])", "bond_dissociation_enthalpy_kcal_per_mol": 113.1}
{"bond": "C-H", "radicals_formed": "C=CNC(C=C)c1c[c]c(Cl)cc1 + hydrogen atom ([H])", "bond_dissociation_enthalpy_kcal_per_mol": 114.4}

**CC(=O)NCC(=O)CC(C)(C)C**

{"bond": "C-C", "radicals_formed": "[CH2]NC(C)=O + CC(C)(C)C[C]=O", "bond_dissociation_enthalpy_kcal_per_mol": 78.0}
{"bond": "C-C", "radicals_formed": "[CH2]C(=O)CNC(C)=O + tert-butyl radical (C[C](C)C)", "bond_dissociation_enthalpy_kcal_per_mol": 80.6}
{"bond": "C-H", "radicals_formed": "CC(=O)N[CH]C(=O)CC(C)(C)C + hydrogen atom ([H])", "bond_dissociation_enthalpy_kcal_per_mol": 80.9}
{"bond": "C-C", "radicals_formed": "C[C](C)CC(=O)CNC(C)=O + methyl radical ([CH3])", "bond_dissociation_enthalpy_kcal_per_mol": 86.3}
{"bond": "C-C", "radicals_formed": "CC(=O)NC[C]=O + [CH2]C(C)(C)C", "bond_dissociation_enthalpy_kcal_per_mol": 86.6}
{"bond": "C-C", "radicals_formed": "methyl radical ([CH3]) + CC(C)(C)CC(=O)CN[C]=O", "bond_dissociation_enthalpy_kcal_per_mol": 89.0}
{"bond": "C-N", "radicals_formed": "CC([NH])=O + [CH2]C(=O)CC(C)(C)C", "bond_dissociation_enthalpy_kcal_per_mol": 91.4}
{"bond": "C-H", "radicals_formed": "CC(=O)NCC(=O)[CH]C(C)(C)C + hydrogen atom ([H])", "bond_dissociation_enthalpy_kcal_per_mol": 92.3}
{"bond": "C-N", "radicals_formed": "acetyl radical (C[C]=O) + CC(C)(C)CC(=O)C[NH]", "bond_dissociation_enthalpy_kcal_per_mol": 97.6}
{"bond": "C-H", "radicals_formed": "[CH2]C(=O)NCC(=O)CC(C)(C)C + hydrogen atom ([H])", "bond_dissociation_enthalpy_kcal_per_mol": 98.4}
{"bond": "C-H", "radicals_formed": "[CH2]C(C)(C)CC(=O)CNC(C)=O + hydrogen atom ([H])", "bond_dissociation_enthalpy_kcal_per_mol": 102.3}
{"bond": "N-H", "radicals_formed": "CC(=O)[N]CC(=O)CC(C)(C)C + hydrogen atom ([H])", "bond_dissociation_enthalpy_kcal_per_mol": 109.5}

**C=NC(=O)COC(C)=O**

{"bond": "C-C", "radicals_formed": "C=N[C]=O + [CH2]OC(C)=O", "bond_dissociation_enthalpy_kcal_per_mol": 68.7}
{"bond": "C-N", "radicals_formed": "C=[N] + CC(=O)OC[C]=O", "bond_dissociation_enthalpy_kcal_per_mol": 75.0}
{"bond": "C-O", "radicals_formed": "[CH2]C(=O)N=C + CC([O])=O", "bond_dissociation_enthalpy_kcal_per_mol": 82.4}
{"bond": "C-H", "radicals_formed": "C=NC(=O)[CH]OC(C)=O + hydrogen atom ([H])", "bond_dissociation_enthalpy_kcal_per_mol": 91.3}
{"bond": "C-C", "radicals_formed": "C=NC(=O)CO[C]=O + methyl radical ([CH3])", "bond_dissociation_enthalpy_kcal_per_mol": 96.6}
{"bond": "C-H", "radicals_formed": "[CH2]C(=O)OCC(=O)N=C + hydrogen atom ([H])", "bond_dissociation_enthalpy_kcal_per_mol": 98.8}
{"bond": "C-H", "radicals_formed": "[CH]=NC(=O)COC(C)=O + hydrogen atom ([H])", "bond_dissociation_enthalpy_kcal_per_mol": 99.4}
{"bond": "C-O", "radicals_formed": "C=NC(=O)C[O] + acetyl radical (C[C]=O)", "bond_dissociation_enthalpy_kcal_per_mol": 101.5}

**C=C(C1(C)CCC(O)(C(C)(C)Br)C1)[Si](C)(C)C**

{"bond": "C-C", "radicals_formed": "C=C([C]1CCC(O)(C(C)(C)Br)C1)[Si](C)(C)C + methyl radical ([CH3])", "bond_dissociation_enthalpy_kcal_per_mol": 71.0}
{"bond": "C-Br", "radicals_formed": "C=C(C1(C)CCC(O)([C](C)C)C1)[Si](C)(C)C + bromine atom ([Br])", "bond_dissociation_enthalpy_kcal_per_mol": 72.7}
{"bond": "C-C", "radicals_formed": "C=C(C1(C)CC[C](O)C1)[Si](C)(C)C + C[C](C)Br", "bond_dissociation_enthalpy_kcal_per_mol": 84.3}
{"bond": "C-C", "radicals_formed": "C=[C][Si](C)(C)C + C[C]1CCC(O)(C(C)(C)Br)C1", "bond_dissociation_enthalpy_kcal_per_mol": 85.0}
{"bond": "C-O", "radicals_formed": "C=C(C1(C)CC[C](C(C)(C)Br)C1)[Si](C)(C)C + hydroxyl radical ([OH])", "bond_dissociation_enthalpy_kcal_per_mol": 89.1}
{"bond": "C-C", "radicals_formed": "C=C(C1(C)CCC(O)([C](C)Br)C1)[Si](C)(C)C + methyl radical ([CH3])", "bond_dissociation_enthalpy_kcal_per_mol": 89.2}
{"bond": "C-Si", "radicals_formed": "C=C([Si](C)C)C1(C)CCC(O)(C(C)(C)Br)C1 + methyl radical ([CH3])", "bond_dissociation_enthalpy_kcal_per_mol": 90.6}
{"bond": "C-Si", "radicals_formed": "C=[C]C1(C)CCC(O)(C(C)(C)Br)C1 + C[Si](C)C", "bond_dissociation_enthalpy_kcal_per_mol": 95.5}
{"bond": "C-H", "radicals_formed": "C=C(C1(C)C[CH]C(O)(C(C)(C)Br)C1)[Si](C)(C)C + hydrogen atom ([H])", "bond_dissociation_enthalpy_kcal_per_mol": 96.7}
{"bond": "C-H", "radicals_formed": "C=C(C1(C)[CH]CC(O)(C(C)(C)Br)C1)[Si](C)(C)C + hydrogen atom ([H])", "bond_dissociation_enthalpy_kcal_per_mol": 96.9}
{"bond": "C-H", "radicals_formed": "C=C(C1(C)[CH]C(O)(C(C)(C)Br)CC1)[Si](C)(C)C + hydrogen atom ([H])", "bond_dissociation_enthalpy_kcal_per_mol": 97.3}
{"bond": "C-H", "radicals_formed": "[CH2]C(C)(Br)C1(O)CCC(C)(C(=C)[Si](C)(C)C)C1 + hydrogen atom ([H])", "bond_dissociation_enthalpy_kcal_per_mol": 99.8}
{"bond": "C-H", "radicals_formed": "[CH2][Si](C)(C)C(=C)C1(C)CCC(O)(C(C)(C)Br)C1 + hydrogen atom ([H])", "bond_dissociation_enthalpy_kcal_per_mol": 100.8}
{"bond": "C-H", "radicals_formed": "[CH2]C1(C(=C)[Si](C)(C)C)CCC(O)(C(C)(C)Br)C1 + hydrogen atom ([H])", "bond_dissociation_enthalpy_kcal_per_mol": 101.1}
{"bond": "O-H", "radicals_formed": "C=C(C1(C)CCC([O])(C(C)(C)Br)C1)[Si](C)(C)C + hydrogen atom ([H])", "bond_dissociation_enthalpy_kcal_per_mol": 104.7}
{"bond": "C-H", "radicals_formed": "[CH]=C(C1(C)CCC(O)(C(C)(C)Br)C1)[Si](C)(C)C + hydrogen atom ([H])", "bond_dissociation_enthalpy_kcal_per_mol": 106.5}

**C#CCNC(=O)c1cccc(OC)c1**

{"bond": "C-O", "radicals_formed": "C#CCNC(=O)c1cccc([O])c1 + methyl radical ([CH3])", "bond_dissociation_enthalpy_kcal_per_mol": 66.3}
{"bond": "C-N", "radicals_formed": "C#C[CH2] + COc1cccc(C([NH])=O)c1", "bond_dissociation_enthalpy_kcal_per_mol": 81.3}
{"bond": "C-H", "radicals_formed": "C#C[CH]NC(=O)c1cccc(OC)c1 + hydrogen atom ([H])", "bond_dissociation_enthalpy_kcal_per_mol": 81.9}
{"bond": "C-N", "radicals_formed": "C#CC[NH] + COc1cccc([C]=O)c1", "bond_dissociation_enthalpy_kcal_per_mol": 96.4}
{"bond": "C-H", "radicals_formed": "C#CCNC(=O)c1cccc(O[CH2])c1 + hydrogen atom ([H])", "bond_dissociation_enthalpy_kcal_per_mol": 98.1}
{"bond": "C-C", "radicals_formed": "C#CCN[C]=O + COc1c[c]ccc1", "bond_dissociation_enthalpy_kcal_per_mol": 102.1}
{"bond": "C-O", "radicals_formed": "C#CCNC(=O)c1c[c]ccc1 + methoxy radical (C[O])", "bond_dissociation_enthalpy_kcal_per_mol": 102.7}
{"bond": "N-H", "radicals_formed": "C#CC[N]C(=O)c1cccc(OC)c1 + hydrogen atom ([H])", "bond_dissociation_enthalpy_kcal_per_mol": 107.1}
{"bond": "C-H", "radicals_formed": "C#CCNC(=O)c1[c]c(OC)ccc1 + hydrogen atom ([H])", "bond_dissociation_enthalpy_kcal_per_mol": 111.9}
{"bond": "C-H", "radicals_formed": "C#CCNC(=O)c1[c]ccc(OC)c1 + hydrogen atom ([H])", "bond_dissociation_enthalpy_kcal_per_mol": 112.0}
{"bond": "C-H", "radicals_formed": "C#CCNC(=O)c1c[c]cc(OC)c1 + hydrogen atom ([H])", "bond_dissociation_enthalpy_kcal_per_mol": 112.9}
{"bond": "C-H", "radicals_formed": "C#CCNC(=O)c1cc[c]c(OC)c1 + hydrogen atom ([H])", "bond_dissociation_enthalpy_kcal_per_mol": 113.5}
{"bond": "C-C", "radicals_formed": "[C]#C + [CH2]NC(=O)c1cccc(OC)c1", "bond_dissociation_enthalpy_kcal_per_mol": 115.9}
{"bond": "C-H", "radicals_formed": "[C]#CCNC(=O)c1cccc(OC)c1 + hydrogen atom ([H])", "bond_dissociation_enthalpy_kcal_per_mol": 133.6}